Geometry, calculated (isolated molecules, Å, at the energy minimum):

23
C10H9N3O
C -1.7181 -1.3853 1.7695
H 4.2135 -1.1897 -1.9859
C -1.0307 0.9034 -1.1772
H -1.8623 0.9674 -1.8751
H -0.6219 1.8962 -1.0096
H -1.5011 -2.3814 2.1283
C -2.7554 0.7479 2.0034
H -0.5995 -1.5947 -0.0616
N 1.5079 0.9508 -0.4035
C 1.1916 0.1349 -1.3920
C -1.5115 0.3406 0.1335
C -1.2122 -0.9511 0.5519
C 2.1337 -0.6840 -2.0235
H 3.0548 1.6260 0.7690
H 1.8496 -1.3412 -2.8301
C -2.5061 -0.5197 2.5147
N -2.2718 1.1814 0.8388
C 2.7975 0.9541 -0.0388
O -0.0740 0.0655 -1.8280
C 3.4233 -0.5905 -1.5538
H -2.9204 -0.8136 3.4677
N 3.7804 0.2318 -0.5507
H -3.3672 1.4514 2.5529
SMILES: c1ccc(COc2ccncn2)nc1

22
C10H9NOS
H 2.4663 -1.0530 0.3497
O -0.0463 -1.7958 -1.1230
S -1.8644 0.5543 -3.5209
H 0.4498 -2.6608 0.6069
C -2.6394 0.3037 -2.0177
H -0.4392 2.3242 2.4865
H -1.4223 0.2566 1.5390
H 3.4544 1.0150 1.2764
C -0.5851 -0.4595 -3.0184
C -0.1277 -1.7883 0.3121
H 0.2699 -0.6705 -3.6341
C -0.3544 0.4219 1.4973
C 0.1992 1.5863 2.0217
N -2.0129 -0.4862 -1.1891
C 1.5694 1.8030 1.9409
C 0.4582 -0.5351 0.8962
C -0.8505 -0.9211 -1.7590
H 1.9994 2.7073 2.3477
H -1.1627 -1.9158 0.6222
H -3.5830 0.7734 -1.7915
C 2.3877 0.8518 1.3371
C 1.8335 -0.3115 0.8200
SMILES: c1ccc(COc2cscn2)cc1

22
C9H9N3O
N -2.4647 1.5354 1.4623
N -1.2278 1.5486 0.8966
N -1.1812 0.6099 2.9654
C 1.5226 -1.3365 -0.2523
H 2.0563 -1.5548 0.6635
H -0.4067 -0.5443 -3.4996
H -3.2507 1.8981 0.9573
C 0.5608 -2.0661 -2.3361
H 0.0485 1.2508 -1.8560
H 1.0509 2.0197 0.1279
C 1.2528 -2.3503 -1.1618
C 1.3953 1.0530 0.4928
C -2.4131 0.9778 2.6783
O 0.8081 0.7815 1.7745
H 1.5830 -3.3592 -0.9589
C -0.5066 0.9817 1.8488
C 1.0975 -0.0319 -0.5031
H -3.2749 0.8586 3.3109
C 0.3998 0.2443 -1.6744
C 0.1367 -0.7678 -2.5924
H 2.4609 1.1059 0.7020
H 0.3523 -2.8543 -3.0457
SMILES: c1ccc(COc2nc[nH]n2)cc1

28
C14H11NOS
H 0.0455 1.2411 -3.1333
H 2.5559 -1.6464 1.0045
H 2.1804 3.7062 1.0299
C -0.3725 0.4373 -2.5433
H -2.2528 0.4311 -3.5598
C -3.3993 -1.7321 -1.9783
C -2.1337 -1.0618 -1.9783
N 0.4496 -0.0597 -1.5842
C 1.3428 2.6624 2.7075
C -1.2882 -1.5748 -0.9921
S -2.0215 -2.8456 -0.0903
H 0.9377 -0.6986 2.8927
C 1.2122 0.2677 2.4893
C -0.0003 -1.0342 -0.8338
H 1.1707 3.5609 3.2831
C -3.4627 -2.6988 -1.0247
H 2.5389 1.6466 -0.2989
C 2.1236 1.5874 0.6978
C 1.7791 0.3433 1.2172
C 1.9121 2.7437 1.4420
O 0.7625 -1.5807 0.1314
H 2.5318 -0.6995 -0.5014
H 0.5482 1.3538 4.2144
C 0.9910 1.4213 3.2307
C 2.0018 -0.9127 0.4240
H -4.2963 -3.3475 -0.8114
H -4.2089 -1.4990 -2.6521
C -1.6475 -0.0114 -2.7826
SMILES: c1ccc(COc2nccc3ccsc23)cc1

24
C11H10N2O
C 0.0182 2.3507 -0.2019
C -2.2135 2.5675 0.6776
H -0.6046 3.9201 1.1188
H 1.1253 1.1576 -2.4450
N 0.3905 -1.7581 -0.3492
C -2.5945 1.4238 -0.0139
H 0.1869 -0.3429 -2.2836
N 2.5685 -1.4198 0.5721
C -0.3574 1.2004 -0.8958
C 1.2403 -3.2733 1.2836
O 1.7530 -0.0111 -0.9590
C -0.9037 3.0298 0.5841
C 0.6515 0.4771 -1.7416
H 1.1187 -4.1504 1.8986
H -3.6091 1.0584 0.0596
H -0.6819 -3.3797 0.3176
C 1.5411 -1.1059 -0.2213
C 0.2540 -2.8451 0.4158
H -1.9504 -0.1642 -1.3139
C 2.4005 -2.5068 1.3152
H -2.9316 3.0969 1.2877
C -1.6664 0.7401 -0.7932
H 1.0375 2.7067 -0.2747
H 3.2270 -2.7718 1.9623
SMILES: c1ccc(COc2ncccn2)cc1

31
C14H14N2O
N 1.8421 -2.0389 -0.2778
C -3.3719 0.3029 2.3502
H -4.2519 0.9283 2.2977
C -0.9644 0.0783 2.3410
C 1.1369 0.1312 0.0624
C -2.3663 -1.8731 2.5755
C 1.1001 1.3006 -3.4923
H 0.4115 1.6586 2.7854
C 1.0776 1.7565 -2.0175
N 1.3882 -1.0756 0.5379
H -0.2149 -1.9173 2.5215
H -2.0040 1.9459 2.1577
C 2.0354 -1.7754 -1.5612
C -1.1015 -1.3000 2.4915
H 0.1448 2.2391 -1.7330
C -3.5018 -1.0741 2.5034
H -4.4838 -1.5213 2.5669
C -2.1079 0.8743 2.2718
H 2.9826 0.1996 -3.7200
C 1.7718 -0.5185 -2.1149
C 0.3913 0.7159 2.2443
C 1.3060 0.4677 -1.2858
H 2.4018 -2.6043 -2.1517
H 0.0812 1.0783 -3.8089
H 1.8851 2.4586 -1.7965
H 1.1656 0.0546 2.6236
H -2.4643 -2.9431 2.6926
C 1.9278 -0.0018 -3.5191
O 0.7039 1.0994 0.8888
H 1.4969 2.0609 -4.1608
H 1.5821 -0.7075 -4.2725
SMILES: c1ccc(COc2nncc3c2CCC3)cc1